Conformers (calculated, gas phase, atoms numbered as in the SMILES, hydrogens last, machine-learned potential, ±0.1 kcal/mol)

**FC/C=C/C[SiH3]**

{"conformer": "1", "shape": "F1-C2-C3-C4 117°; C3-C4-C5-Si6 107°", "delta_e_kcal_per_mol": 0.00}
{"conformer": "2", "shape": "F1-C2-C3-C4 122°; C3-C4-C5-Si6 3°", "delta_e_kcal_per_mol": 1.46}

**ONc1ncn[nH]1**

{"conformer": "1", "shape": "H8-O1-N2-C3 129°; O1-N2-C3-N4 157°", "delta_e_kcal_per_mol": 0.00}
{"conformer": "2", "shape": "H8-O1-N2-C3 -63°; O1-N2-C3-N4 149°", "delta_e_kcal_per_mol": 3.02}
{"conformer": "3", "shape": "H8-O1-N2-C3 -20°; O1-N2-C3-N4 7°; hydrogen bond O1-H···N4 2.08 Å", "delta_e_kcal_per_mol": 3.64}

**CS(=O)(=O)[C@@H](Oc1nnn[nH]1)C(=O)n1cnnn1**

{"conformer": "1", "shape": "C1-S2-C5-O6 119°; S2-C5-O6-C7 -77°; C5-O6-C7-N8 -10°; S2-C5-C12-O13 -102°; C5-C12-N14-C15 -172°", "delta_e_kcal_per_mol": 0.00}
{"conformer": "2", "shape": "C1-S2-C5-O6 -50°; S2-C5-O6-C7 -174°; C5-O6-C7-N8 -4°; S2-C5-C12-O13 -83°; C5-C12-N14-C15 -175°", "delta_e_kcal_per_mol": 1.64}
{"conformer": "3", "shape": "C1-S2-C5-O6 119°; S2-C5-O6-C7 -74°; C5-O6-C7-N8 -13°; S2-C5-C12-O13 105°; C5-C12-N14-C15 180°", "delta_e_kcal_per_mol": 4.18}
{"conformer": "4", "shape": "C1-S2-C5-O6 -96°; S2-C5-O6-C7 81°; C5-O6-C7-N8 6°; S2-C5-C12-O13 12°; C5-C12-N14-C15 170°", "delta_e_kcal_per_mol": 4.70}

**COC[C@@H]1CCC[C@@H](OC)[C@@H]1C(=O)O**

{"conformer": "1", "shape": "C1-O2-C3-C4 -179°; O2-C3-C4-C5 -57°; C7-C8-O9-C10 -86°; C8-C11-C12-O13 -35°; C11-C12-O14-H32 178°; C3 on C4 axial; O9 on C8 equatorial; C12 on C11 equatorial", "delta_e_kcal_per_mol": 0.00}
{"conformer": "2", "shape": "C1-O2-C3-C4 177°; O2-C3-C4-C5 -69°; C7-C8-O9-C10 -164°; C8-C11-C12-O13 -114°; C11-C12-O14-H32 -179°; C3 on C4 equatorial; O9 on C8 axial; C12 on C11 axial", "delta_e_kcal_per_mol": 0.60}
{"conformer": "3", "shape": "C1-O2-C3-C4 -179°; O2-C3-C4-C5 -56°; C7-C8-O9-C10 -86°; C8-C11-C12-O13 150°; C11-C12-O14-H32 -179°; C3 on C4 axial; O9 on C8 equatorial; C12 on C11 equatorial", "delta_e_kcal_per_mol": 1.05}
{"conformer": "4", "shape": "C1-O2-C3-C4 176°; O2-C3-C4-C5 53°; C7-C8-O9-C10 -158°; C8-C11-C12-O13 33°; C11-C12-O14-H32 1°; C3 on C4 equatorial; O9 on C8 axial; C12 on C11 axial; hydrogen bond O14-H···O2 1.65 Å", "delta_e_kcal_per_mol": 1.17}
{"conformer": "5", "shape": "C1-O2-C3-C4 175°; O2-C3-C4-C5 64°; C7-C8-O9-C10 -88°; C8-C11-C12-O13 152°; C11-C12-O14-H32 -179°; C3 on C4 axial; O9 on C8 equatorial; C12 on C11 equatorial", "delta_e_kcal_per_mol": 1.31}

**COC[C@@H]1CCC[C@H](OC)[C@@H]1C(=O)O**

{"conformer": "1", "shape": "C1-O2-C3-C4 175°; O2-C3-C4-C5 -75°; C7-C8-O9-C10 68°; C8-C11-C12-O13 -140°; C11-C12-O14-H32 -7°; C3 on C4 equatorial; O9 on C8 equatorial; C12 on C11 axial; hydrogen bond O14-H···O9 1.73 Å", "delta_e_kcal_per_mol": 0.00}
{"conformer": "2", "shape": "C1-O2-C3-C4 71°; O2-C3-C4-C5 176°; C7-C8-O9-C10 166°; C8-C11-C12-O13 -80°; C11-C12-O14-H32 -178°; C3 on C4 equatorial; O9 on C8 equatorial; C12 on C11 axial", "delta_e_kcal_per_mol": 0.46}
{"conformer": "3", "shape": "C1-O2-C3-C4 179°; O2-C3-C4-C5 -64°; C7-C8-O9-C10 68°; C8-C11-C12-O13 -58°; C11-C12-O14-H32 180°; C3 on C4 equatorial; O9 on C8 equatorial; C12 on C11 axial", "delta_e_kcal_per_mol": 0.48}
{"conformer": "4", "shape": "C1-O2-C3-C4 178°; O2-C3-C4-C5 -64°; C7-C8-O9-C10 166°; C8-C11-C12-O13 113°; C11-C12-O14-H32 178°; C3 on C4 equatorial; O9 on C8 equatorial; C12 on C11 axial", "delta_e_kcal_per_mol": 0.91}
{"conformer": "5", "shape": "C1-O2-C3-C4 170°; O2-C3-C4-C5 58°; C7-C8-O9-C10 168°; C8-C11-C12-O13 118°; C11-C12-O14-H32 180°; C3 on C4 equatorial; O9 on C8 equatorial; C12 on C11 axial", "delta_e_kcal_per_mol": 1.08}

**COC[C@@H]1CCC[C@H](OC)[C@H]1C(=O)O**

{"conformer": "1", "shape": "C1-O2-C3-C4 177°; O2-C3-C4-C5 63°; C7-C8-O9-C10 82°; C8-C11-C12-O13 56°; C11-C12-O14-H32 180°; C3 on C4 equatorial; O9 on C8 equatorial; C12 on C11 equatorial", "delta_e_kcal_per_mol": 0.00}
{"conformer": "2", "shape": "C1-O2-C3-C4 174°; O2-C3-C4-C5 62°; C7-C8-O9-C10 79°; C8-C11-C12-O13 -130°; C11-C12-O14-H32 179°; C3 on C4 equatorial; O9 on C8 equatorial; C12 on C11 equatorial", "delta_e_kcal_per_mol": 0.85}
{"conformer": "3", "shape": "C1-O2-C3-C4 179°; O2-C3-C4-C5 -59°; C7-C8-O9-C10 81°; C8-C11-C12-O13 -131°; C11-C12-O14-H32 179°; C3 on C4 equatorial; O9 on C8 equatorial; C12 on C11 equatorial", "delta_e_kcal_per_mol": 0.85}
{"conformer": "4", "shape": "C1-O2-C3-C4 -161°; O2-C3-C4-C5 -162°; C7-C8-O9-C10 81°; C8-C11-C12-O13 -130°; C11-C12-O14-H32 178°; C3 on C4 equatorial; O9 on C8 equatorial; C12 on C11 equatorial", "delta_e_kcal_per_mol": 1.03}
{"conformer": "5", "shape": "C1-O2-C3-C4 -73°; O2-C3-C4-C5 -56°; C7-C8-O9-C10 81°; C8-C11-C12-O13 57°; C11-C12-O14-H32 180°; C3 on C4 equatorial; O9 on C8 equatorial; C12 on C11 equatorial", "delta_e_kcal_per_mol": 1.16}